# Conformers, computed (isolated molecules, atoms numbered as in the SMILES, hydrogens last, machine-learned potential, ±0.1 kcal/mol)

## N#Cc1cccc(NCO)c1

conformer: shape | relative energy (kcal/mol)
- 1: C6-C7-N8-C9 160°; C7-N8-C9-O10 80°; N8-C9-O10-H18 51° | 0.00
- 2: C6-C7-N8-C9 21°; C7-N8-C9-O10 68°; N8-C9-O10-H18 -64° | 0.15
- 3: C6-C7-N8-C9 -169°; C7-N8-C9-O10 66°; N8-C9-O10-H18 -175° | 1.24
- 4: C6-C7-N8-C9 10°; C7-N8-C9-O10 67°; N8-C9-O10-H18 -180° | 1.43
- 5: C6-C7-N8-C9 165°; C7-N8-C9-O10 179°; N8-C9-O10-H18 -64° | 1.96

## O=C(O)c1[nH]nc2c1CCNCC2

- 1: O1-C2-O3-H14 0°; O1-C2-C4-N5 1° | 0.00
- 2: O1-C2-O3-H14 0°; O1-C2-C4-N5 -180° | 0.25
- 3: O1-C2-O3-H14 0°; O1-C2-C4-N5 179° | 1.04
- 4: O1-C2-O3-H14 0°; O1-C2-C4-N5 0° | 3.24
- 5: O1-C2-O3-H14 0°; O1-C2-C4-N5 179° | 3.55

## Cl[C@@H]1C[C@@H]1Cc1ccccc1

- 1: C3-C4-C5-C6 -165°; C4-C5-C6-C7 92° | 0.00
- 2: C3-C4-C5-C6 84°; C4-C5-C6-C7 85° | 0.23
- 3: C3-C4-C5-C6 11°; C4-C5-C6-C7 70° | 1.95

## O[C@@H](c1ccc(C(F)(F)F)c2c1SCC2)[C@@H]1C[C@@H]2S[C@H]12

- 1: H21-O1-C2-C3 -91°; O1-C2-C3-C4 25°; C5-C6-C7-F8 116°; O1-C2-C16-C17 40° | 0.00
- 2: H21-O1-C2-C3 -179°; O1-C2-C3-C4 -135°; C5-C6-C7-F8 127°; O1-C2-C16-C17 169° | 1.31
- 3: H21-O1-C2-C3 56°; O1-C2-C3-C4 31°; C5-C6-C7-F8 128°; O1-C2-C16-C17 -65° | 2.45
- 4: H21-O1-C2-C3 178°; O1-C2-C3-C4 -132°; C5-C6-C7-F8 116°; O1-C2-C16-C17 169° | 2.69

## C=Cc1ccc(C)o1

conformer: shape; relative energy (kcal/mol)
- 1: C1-C2-C3-C4 -180°; 0.00
- 2: C1-C2-C3-C4 0°; 1.41

## CCCC#CCS(C)(=O)=O

conformer: shape | relative energy (kcal/mol)
- 1: C1-C2-C3-C4 62°; C5-C6-S7-C8 59° | 0.00
- 2: C1-C2-C3-C4 -63°; C5-C6-S7-C8 -57° | 0.40
- 3: C1-C2-C3-C4 180°; C5-C6-S7-C8 56° | 0.47
- 4: C1-C2-C3-C4 63°; C5-C6-S7-C8 -57° | 0.56
- 5: C1-C2-C3-C4 180°; C5-C6-S7-C8 -57° | 0.56